Computed geometry of CO/C(C)=N\CSC, C5H11NOS (gas phase, Å, at the energy minimum)

Rotational constants (GHz): 3.122, 0.942, 0.829

19
CO/C(C)=N\CSC C5H11NOS
C 1.0131 -1.8926 -1.7285
O 0.1912 -0.8273 -1.2713
C 0.7301 0.1315 -0.4738
C 2.2000 0.0976 -0.2007
N 0.0039 1.0468 0.0227
C -1.4158 1.0040 -0.2691
S -2.3296 -0.0629 0.8701
C -2.0912 0.8920 2.3793
H 1.3832 -2.4895 -0.8965
H 1.8501 -1.5283 -2.3216
H 0.3741 -2.5080 -2.3526
H 2.4873 -0.8240 0.3041
H 2.7741 0.1648 -1.1239
H 2.4413 0.9430 0.4328
H -1.8128 2.0127 -0.1757
H -1.6405 0.6216 -1.2647
H -2.5495 1.8748 2.2867
H -2.5768 0.3471 3.1849
H -1.0320 0.9969 2.5980